# Reaction enthalpies from bond strengths, computed (isolated molecules, 298.15 K, bond dissociation enthalpies in kcal/mol, machine-learned potential, ±0.5 kcal/mol)

N#CC1CCN([N+](=O)[O-])C(=O)C1 + [H][H] -> O=[NH+][O-] + N#CC1CCNC(=O)C1
Broken: N-N in N#CC1CCN([N+](=O)[O-])C(=O)C1 44.1, H-H in [H][H] 104.1
Formed: N-H in O=[NH+][O-] 70.4, N-H in N#CC1CCNC(=O)C1 108.6
ΔH = 148.2 - 179.0 = -30.8 kcal/mol

N#CN1CCC(Cc2ccccc2)CC1=O + ClCl -> N#CN1CCC(Cl)(Cc2ccccc2)CC1=O + Cl
Broken: C-H in N#CN1CCC(Cc2ccccc2)CC1=O 97.4, Cl-Cl in ClCl 57.8
Formed: C-Cl in N#CN1CCC(Cl)(Cc2ccccc2)CC1=O 83.7, H-Cl in Cl 103.0
ΔH = 155.2 - 186.7 = -31.5 kcal/mol

N#CN1CCC(Cl)CC1=O + [H][H] -> O=C1CC(Cl)CCN1 + C#N
Broken: N-C in N#CN1CCC(Cl)CC1=O 114.9, H-H in [H][H] 104.1
Formed: N-H in O=C1CC(Cl)CCN1 108.2, C-H in C#N 126.3
ΔH = 219.0 - 234.5 = -15.5 kcal/mol

N#CN1CCC(S)CC1=O + ClCl -> Cl + N#CN1CCC(S)(Cl)CC1=O
Broken: H-C in N#CN1CCC(S)CC1=O 93.0, Cl-Cl in ClCl 57.8
Formed: H-Cl in Cl 103.0, C-Cl in N#CN1CCC(S)(Cl)CC1=O 76.7
ΔH = 150.8 - 179.7 = -28.9 kcal/mol

N#CN1CCCCC1=O + CCl -> CC#N + O=C1CCCCN1Cl
Broken: C-N in N#CN1CCCCC1=O 115.2, C-Cl in CCl 83.6
Formed: C-C in CC#N 122.3, N-Cl in O=C1CCCCN1Cl 63.1
ΔH = 198.8 - 185.4 = 13.4 kcal/mol